Tautomeric equilibria, computed (gas phase, 298.15 K, ±0.2 to 0.7 kcal/mol)

{"tautomer_a": "NC(=O)NBr", "tautomer_b": "N=C(O)NBr", "delta_h_a_to_b_kcal_per_mol": 15.4, "delta_g_a_to_b_kcal_per_mol": 15.9, "b_at_equilibrium": "<1"}
{"tautomer_a": "NC(=O)NBr", "tautomer_b": "NC(O)=NBr", "delta_h_a_to_b_kcal_per_mol": 6.4, "delta_g_a_to_b_kcal_per_mol": 6.8, "b_at_equilibrium": "<1"}
{"tautomer_a": "COC(=O)c1c(Br)n[nH]c1C=O", "tautomer_b": "COC(=O)c1c(C=O)n[nH]c1Br", "delta_h_a_to_b_kcal_per_mol": 4.5, "delta_g_a_to_b_kcal_per_mol": 4.1, "b_at_equilibrium": "<1"}
{"tautomer_a": "COC(=O)c1c(Br)n[nH]c1C=O", "tautomer_b": "COC(O)=C1C(Br)=NN=C1C=O", "delta_h_a_to_b_kcal_per_mol": 17.7, "delta_g_a_to_b_kcal_per_mol": 18.7, "b_at_equilibrium": "<1"}
{"tautomer_a": "COC(=O)c1c(Br)n[nH]c1C=O", "tautomer_b": "COC(=O)C1C(Br)=NN=C1C=O", "delta_h_a_to_b_kcal_per_mol": 25.8, "delta_g_a_to_b_kcal_per_mol": 25.1, "b_at_equilibrium": "<1"}
{"tautomer_a": "COC(=O)c1c(Br)n[nH]c1C=O", "tautomer_b": "COC(=O)C1=C(Br)N=NC1=CO", "delta_h_a_to_b_kcal_per_mol": 14.9, "delta_g_a_to_b_kcal_per_mol": 15.9, "b_at_equilibrium": "<1"}
{"tautomer_a": "ONc1nnon1", "tautomer_b": "O=NC1=NONN1", "delta_h_a_to_b_kcal_per_mol": 46.4, "delta_g_a_to_b_kcal_per_mol": 46.4, "b_at_equilibrium": "<1"}
{"tautomer_a": "ONc1nnon1", "tautomer_b": "O=NC1=NNON1", "delta_h_a_to_b_kcal_per_mol": 53.9, "delta_g_a_to_b_kcal_per_mol": 53.9, "b_at_equilibrium": "<1"}
{"tautomer_a": "ONc1nnon1", "tautomer_b": "ON=c1nno[nH]1", "delta_h_a_to_b_kcal_per_mol": 14.5, "delta_g_a_to_b_kcal_per_mol": 14.7, "b_at_equilibrium": "<1"}
{"tautomer_a": "CC(=O)OCC=CC(=O)CCl", "tautomer_b": "C=C(O)OCC=CC(=O)CCl", "delta_h_a_to_b_kcal_per_mol": 25.9, "delta_g_a_to_b_kcal_per_mol": 26.6, "b_at_equilibrium": "<1"}
{"tautomer_a": "CC(=O)OCC=CC(=O)CCl", "tautomer_b": "CC(=O)OCC=CC(O)=CCl", "delta_h_a_to_b_kcal_per_mol": 4.5, "delta_g_a_to_b_kcal_per_mol": 5.3, "b_at_equilibrium": "<1"}
{"tautomer_a": "CC(=O)OCC=CC(=O)CCl", "tautomer_b": "C=C(O)OCC=CC(O)=CCl", "delta_h_a_to_b_kcal_per_mol": 30.6, "delta_g_a_to_b_kcal_per_mol": 32.0, "b_at_equilibrium": "<1"}
{"tautomer_a": "C#CCCC(=N)C#CC", "tautomer_b": "C#CCC=C(N)C#CC", "delta_h_a_to_b_kcal_per_mol": 2.8, "delta_g_a_to_b_kcal_per_mol": 3.0, "b_at_equilibrium": "<1"}
{"tautomer_a": "CSC(N)C(=O)NCC(=O)O", "tautomer_b": "CSC(N)C(O)=NC=C(O)O", "delta_h_a_to_b_kcal_per_mol": 30.2, "delta_g_a_to_b_kcal_per_mol": 29.5, "b_at_equilibrium": "<1"}
{"tautomer_a": "CSC(N)C(=O)NCC(=O)O", "tautomer_b": "CSC(N)C(O)=NCC(=O)O", "delta_h_a_to_b_kcal_per_mol": 14.8, "delta_g_a_to_b_kcal_per_mol": 14.3, "b_at_equilibrium": "<1"}
{"tautomer_a": "CSC(N)C(=O)NCC(=O)O", "tautomer_b": "CSC(N)=C(O)NC=C(O)O", "delta_h_a_to_b_kcal_per_mol": 41.7, "delta_g_a_to_b_kcal_per_mol": 41.1, "b_at_equilibrium": "<1"}
{"tautomer_a": "CSC(N)C(=O)NCC(=O)O", "tautomer_b": "CSC(N)=C(O)NCC(=O)O", "delta_h_a_to_b_kcal_per_mol": 17.5, "delta_g_a_to_b_kcal_per_mol": 16.7, "b_at_equilibrium": "<1"}
{"tautomer_a": "NC(Oc1ccccc1)C(=O)NCC1CCC1", "tautomer_b": "NC(Oc1ccccc1)C(O)=NCC1CCC1", "delta_h_a_to_b_kcal_per_mol": 15.4, "delta_g_a_to_b_kcal_per_mol": 15.2, "b_at_equilibrium": "<1"}
{"tautomer_a": "NC(Oc1ccccc1)C(=O)NCC1CCC1", "tautomer_b": "N=C(Oc1ccccc1)C(O)NCC1CCC1", "delta_h_a_to_b_kcal_per_mol": 19.5, "delta_g_a_to_b_kcal_per_mol": 18.7, "b_at_equilibrium": "<1"}
{"tautomer_a": "NC(Oc1ccccc1)C(=O)NCC1CCC1", "tautomer_b": "NC(Oc1ccccc1)=C(O)NCC1CCC1", "delta_h_a_to_b_kcal_per_mol": 25.8, "delta_g_a_to_b_kcal_per_mol": 25.5, "b_at_equilibrium": "<1"}
{"tautomer_a": "O=C(O)C1CNC(B(O)OC(F)F)O1", "tautomer_b": "OB(OC(F)F)C1NCC(=C(O)O)O1", "delta_h_a_to_b_kcal_per_mol": 30.1, "delta_g_a_to_b_kcal_per_mol": 29.2, "b_at_equilibrium": "<1"}
{"tautomer_a": "CCCC(CN)C(=O)NCC(C)(C)C", "tautomer_b": "CCCC(CN)C(O)=NCC(C)(C)C", "delta_h_a_to_b_kcal_per_mol": 12.4, "delta_g_a_to_b_kcal_per_mol": 12.2, "b_at_equilibrium": "<1"}
{"tautomer_a": "CCCC(CN)C(=O)NCC(C)(C)C", "tautomer_b": "CCCC(CN)=C(O)NCC(C)(C)C", "delta_h_a_to_b_kcal_per_mol": 22.9, "delta_g_a_to_b_kcal_per_mol": 23.0, "b_at_equilibrium": "<1"}
{"tautomer_a": "CCC1CCC(C=O)CC1", "tautomer_b": "CCC1CCC(=CO)CC1", "delta_h_a_to_b_kcal_per_mol": 7.9, "delta_g_a_to_b_kcal_per_mol": 8.0, "b_at_equilibrium": "<1"}
{"tautomer_a": "CC(=O)OCC(=O)NO", "tautomer_b": "CC(=O)OCC(O)N=O", "delta_h_a_to_b_kcal_per_mol": 25.0, "delta_g_a_to_b_kcal_per_mol": 24.5, "b_at_equilibrium": "<1"}
{"tautomer_a": "CC(=O)OCC(=O)NO", "tautomer_b": "CC(=O)OC=C(O)NO", "delta_h_a_to_b_kcal_per_mol": 22.6, "delta_g_a_to_b_kcal_per_mol": 22.8, "b_at_equilibrium": "<1"}
{"tautomer_a": "CC(=O)OCC(=O)NO", "tautomer_b": "C=C(O)OCC(=O)NO", "delta_h_a_to_b_kcal_per_mol": 26.0, "delta_g_a_to_b_kcal_per_mol": 26.3, "b_at_equilibrium": "<1"}
{"tautomer_a": "CC(=O)OCC(=O)NO", "tautomer_b": "C=C(O)OCC(O)=NO", "delta_h_a_to_b_kcal_per_mol": 29.1, "delta_g_a_to_b_kcal_per_mol": 29.1, "b_at_equilibrium": "<1"}
{"tautomer_a": "CC(=O)OC1CCC(CCl)CC1", "tautomer_b": "C=C(O)OC1CCC(CCl)CC1", "delta_h_a_to_b_kcal_per_mol": 26.7, "delta_g_a_to_b_kcal_per_mol": 27.6, "b_at_equilibrium": "<1"}